## Calculated conformers (isolated molecules, atoms numbered as in the SMILES, hydrogens last, from a machine-learned potential, ±0.004 eV)

### C=C[C@]12C[C@H](O)C[C@@]1(CC(=O)c1ccncc1)C[C@H]2[Si](C)(C)C

| conformer | shape | energy above the lowest (eV) |
| --- | --- | --- |
| 1 | C1-C2-C3-C4 -141°; C4-C5-O6-H30 -89°; C7-C8-C9-C10 -56°; C8-C9-C10-O11 4°; C9-C10-C12-C13 179°; hydrogen bond O6-H···O11 1.89 Å | 0.000 |
| 2 | C1-C2-C3-C4 -132°; C4-C5-O6-H30 -178°; C7-C8-C9-C10 65°; C8-C9-C10-O11 -1°; C9-C10-C12-C13 0° | 0.051 |
| 3 | C1-C2-C3-C4 -7°; C4-C5-O6-H30 176°; C7-C8-C9-C10 66°; C8-C9-C10-O11 1°; C9-C10-C12-C13 -178° | 0.055 |
| 4 | C1-C2-C3-C4 -125°; C4-C5-O6-H30 177°; C7-C8-C9-C10 66°; C8-C9-C10-O11 -78°; C9-C10-C12-C13 -171° | 0.077 |
| 5 | C1-C2-C3-C4 -126°; C4-C5-O6-H30 73°; C7-C8-C9-C10 -176°; C8-C9-C10-O11 -40°; C9-C10-C12-C13 19° | 0.116 |

### C=C[C@]12C[C@H](OC(F)(F)F)C[C@H]1COO2

| conformer | shape | energy above the lowest (eV) |
| --- | --- | --- |
| 1 | C1-C2-C3-C4 -133°; C4-C5-O6-C7 149°; C5-O6-C7-F8 55° | 0.000 |
| 2 | C1-C2-C3-C4 -130°; C4-C5-O6-C7 154°; C5-O6-C7-F8 -64° | 0.024 |
| 3 | C1-C2-C3-C4 -129°; C4-C5-O6-C7 92°; C5-O6-C7-F8 64° | 0.027 |
| 4 | C1-C2-C3-C4 2°; C4-C5-O6-C7 92°; C5-O6-C7-F8 -176° | 0.033 |
| 5 | C1-C2-C3-C4 92°; C4-C5-O6-C7 88°; C5-O6-C7-F8 -178° | 0.063 |

### C=C[C@]12C[C@@H](OC(F)(F)F)C[C@H]1COO2

| conformer | shape | energy above the lowest (eV) |
| --- | --- | --- |
| 1 | C1-C2-C3-C4 6°; C4-C5-O6-C7 -96°; C5-O6-C7-F8 -64° | 0.000 |
| 2 | C1-C2-C3-C4 6°; C4-C5-O6-C7 -151°; C5-O6-C7-F8 -176° | 0.006 |
| 3 | C1-C2-C3-C4 -134°; C4-C5-O6-C7 -151°; C5-O6-C7-F8 -57° | 0.021 |
| 4 | C1-C2-C3-C4 -134°; C4-C5-O6-C7 -94°; C5-O6-C7-F8 56° | 0.022 |
| 5 | C1-C2-C3-C4 95°; C4-C5-O6-C7 -95°; C5-O6-C7-F8 -64° | 0.042 |

### C=C[C@]12C[C@H](SC)[C@@H](CCC(C)C)C[C@@]1(OC)N2

| conformer | shape | energy above the lowest (eV) |
| --- | --- | --- |
| 1 | C1-C2-C3-C4 -2°; C4-C5-S6-C7 145°; C5-C8-C9-C10 -178°; C8-C9-C10-C11 166°; C9-C10-C11-C12 -176° | 0.000 |
| 2 | C1-C2-C3-C4 -144°; C4-C5-S6-C7 63°; C5-C8-C9-C10 -180°; C8-C9-C10-C11 176°; C9-C10-C11-C12 -65° | 0.089 |
| 3 | C1-C2-C3-C4 -1°; C4-C5-S6-C7 72°; C5-C8-C9-C10 -164°; C8-C9-C10-C11 174°; C9-C10-C11-C12 -174° | 0.126 |
| 4 | C1-C2-C3-C4 113°; C4-C5-S6-C7 63°; C5-C8-C9-C10 179°; C8-C9-C10-C11 169°; C9-C10-C11-C12 -176° | 0.153 |
| 5 | C1-C2-C3-C4 -147°; C4-C5-S6-C7 69°; C5-C8-C9-C10 -98°; C8-C9-C10-C11 -66°; C9-C10-C11-C12 -62° | 0.156 |

### C=C[C@]12C[C@]1(CN)CCC[C@@H]2C(F)F

| conformer | shape | energy above the lowest (eV) |
| --- | --- | --- |
| 1 | C1-C2-C3-C4 -43°; C4-C5-C6-N7 -96°; C5-C6-N7-H22 62°; C10-C11-C12-F13 60° | 0.000 |
| 2 | C1-C2-C3-C4 -42°; C4-C5-C6-N7 -91°; C5-C6-N7-H22 -63°; C10-C11-C12-F13 60° | 0.005 |
| 3 | C1-C2-C3-C4 -38°; C4-C5-C6-N7 -95°; C5-C6-N7-H22 62°; C10-C11-C12-F13 -51° | 0.069 |
| 4 | C1-C2-C3-C4 14°; C4-C5-C6-N7 -90°; C5-C6-N7-H22 54°; C10-C11-C12-F13 177° | 0.070 |
| 5 | C1-C2-C3-C4 13°; C4-C5-C6-N7 -94°; C5-C6-N7-H22 -179°; C10-C11-C12-F13 177° | 0.071 |

### C=C[C@]12C[C@@]1(CN)CCC[C@@H]2C(F)F

| conformer | shape | energy above the lowest (eV) |
| --- | --- | --- |
| 1 | C1-C2-C3-C4 -29°; C4-C5-C6-N7 -150°; C5-C6-N7-H22 55°; C10-C11-C12-F13 59° | 0.000 |
| 2 | C1-C2-C3-C4 -31°; C4-C5-C6-N7 81°; C5-C6-N7-H22 -56°; C10-C11-C12-F13 59° | 0.024 |
| 3 | C1-C2-C3-C4 -34°; C4-C5-C6-N7 82°; C5-C6-N7-H22 -65°; C10-C11-C12-F13 59° | 0.029 |
| 4 | C1-C2-C3-C4 -30°; C4-C5-C6-N7 -154°; C5-C6-N7-H22 62°; C10-C11-C12-F13 -86° | 0.048 |
| 5 | C1-C2-C3-C4 -31°; C4-C5-C6-N7 85°; C5-C6-N7-H22 177°; C10-C11-C12-F13 175° | 0.068 |